Reaction thermochemistry (calculated, gas phase, 298.15 K, from a machine-learned potential, ±0.7 kcal/mol)

{"reaction": "NC(CF)c1ccccc1 + ClCl (chlorine) = NC(CF)c1ccccc1Cl + Cl (hydrogen chloride)", "delta_h_kcal_per_mol": -29.3}
{"reaction": "NC(O)c1ccccc1 = NC(=O)c1ccccc1 (carbamoylbenzene) + [H][H] (hydrogen)", "delta_h_kcal_per_mol": 0.0}
{"reaction": "NC(c1ccccc1)C1CC1 + [H][H] (hydrogen) = CCCC(N)c1ccccc1", "delta_h_kcal_per_mol": -35.9}
{"reaction": "NC(c1ccccc1)[N+](=O)[O-] + ClCl (chlorine) = NC(c1ccc(Cl)cc1)[N+](=O)[O-] + Cl (hydrogen chloride)", "delta_h_kcal_per_mol": -29.1}
{"reaction": "NCC(C=O)c1ccccc1 + OO (hydrogen peroxide) = NCC(C(=O)O)c1ccccc1 + O (water)", "delta_h_kcal_per_mol": -88.2}
{"reaction": "NCC(c1ccccc1)c1ccncc1 + ClCl (chlorine) = NCC(c1ccncc1)c1ccc(Cl)cc1 + Cl (hydrogen chloride)", "delta_h_kcal_per_mol": -29.1}